**Calculated electron affinities of radicals (gas phase, 298.15 K, from a machine-learned potential, ±0.6 kcal/mol)**

radical: anion | electron affinity (kcal/mol)
- COC(=O)[CH]N(C)C(=O)CN(C)C: COC(=O)[CH-]N(C)C(=O)CN(C)C | 43.3
- COC(=O)CN(C)C(=O)[CH]N(C)C: COC(=O)CN(C)C(=O)[CH-]N(C)C | 27.7
- [CH2]S(=O)(=O)COC(=O)C(O)C=O: [CH2-]S(=O)(=O)COC(=O)C(O)C=O | 67.2
- CS(=O)(=O)[CH]OC(=O)C(O)C=O: CS(=O)(=O)[CH-]OC(=O)C(O)C=O | 60.8
- CS(=O)(=O)COC(=O)[C](O)C=O: CS(=O)(=O)COC(=O)[C-](O)C=O | 64.8
- CS(=O)(=O)COC(=O)C([O])C=O: CS(=O)(=O)COC(=O)C([O-])C=O | 78.9
- [CH2]C(=O)N1CCC(C(C)C)CC1=O: [CH2-]C(=O)N1CCC(C(C)C)CC1=O | 43.9
- CC(=O)N1CCC(C(C)C)[CH]C1=O: CC(=O)N1CCC(C(C)C)[CH-]C1=O | 48.4
- CC[C](Br)C(N)=O: CC[C-](Br)C(N)=O | 40.2
- CCC(Br)C([NH])=O: CCC(Br)C([NH-])=O | 73.6
- CS[C]1CC(C(C)(C)C)CCC1=O: CS[C-]1CC(C(C)(C)C)CCC1=O | 40.1
- CSC1CC(C(C)(C)C)C[CH]C1=O: CSC1CC(C(C)(C)C)C[CH-]C1=O | 41.7
- [CH2]C(=O)Nc1cccc(S(=O)(=O)NCC=O)c1: [CH2-]C(=O)Nc1cccc(S(=O)(=O)NCC=O)c1 | 57.1
- CC(=O)[N]c1cccc(S(=O)(=O)NCC=O)c1: CC(=O)[N-]c1cccc(S(=O)(=O)NCC=O)c1 | 75.1
- CC(=O)Nc1cccc(S(=O)(=O)[N]CC=O)c1: CC(=O)Nc1cccc(S(=O)(=O)[N-]CC=O)c1 | 84.5
- CC(=O)Nc1cccc(S(=O)(=O)N[CH]C=O)c1: CC(=O)Nc1cccc(S(=O)(=O)N[CH-]C=O)c1 | 63.0
- COC(=O)OC[CH]C(=O)O: COC(=O)OC[CH-]C(=O)O | 54.1
- COC(=O)OCCC([O])=O: COC(=O)OCCC(=O)[O-] | 84.5